# Conformers, computed (gas phase, atoms numbered as in the SMILES, hydrogens last, ±0.1 kcal/mol)

## CC(C)N1CCC(Cc2ccccc2)CC1

conformer	shape	ΔE (kcal/mol)
1	C1-C2-N4-C5 55°; C6-C7-C8-C9 -174°; C7-C8-C9-C10 -104°; C2 on N4 equatorial; C8 on C7 equatorial	0.00
2	C1-C2-N4-C5 -70°; C6-C7-C8-C9 -61°; C7-C8-C9-C10 -76°; C2 on N4 equatorial; C8 on C7 equatorial	0.00
3	C1-C2-N4-C5 -56°; C6-C7-C8-C9 -61°; C7-C8-C9-C10 -76°; C2 on N4 equatorial; C8 on C7 equatorial	0.56
4	C1-C2-N4-C5 -72°; C6-C7-C8-C9 -62°; C7-C8-C9-C10 -90°; C2 on N4 equatorial; C8 on C7 equatorial	0.95

## CC(C)N1CCC(Cl)CC1

conformer	shape	ΔE (kcal/mol)
1	C1-C2-N4-C5 -55°; C2 on N4 equatorial; Cl8 on C7 equatorial	0.00
2	C1-C2-N4-C5 -55°; C2 on N4 equatorial; Cl8 on C7 axial	0.20
3	C1-C2-N4-C5 59°; C2 on N4 equatorial; Cl8 on C7 axial	0.87
4	C1-C2-N4-C5 -158°	6.09
5	C1-C2-N4-C5 -64°	7.72